Calculated proton affinities of N#Cc1ccc2c(-c3ccccc3)c[nH]c2c1 (gas phase, 298.15 K, machine-learned potential, ±0.6 kcal/mol)

| ion formed | atom | proton affinity (kcal/mol) |
| --- | --- | --- |
| [NH+]#Cc1ccc2c(-c3ccccc3)c[nH]c2c1 | N | 203.4 |